Effects of one substituent, computed (isolated molecules, 298.15 K, from a machine-learned potential, ±0.5 kcal/mol):

**Deprotonation enthalpy**

| substituent | molecule | product | deprotonation enthalpy (kcal/mol) |
| --- | --- | --- | --- |
| nitro | C=CC(C)(C)C[N+](=O)[O-] | C=CC(C)(C)[CH-][N+](=O)[O-] | 353.7 |
| formyl | C=CC(C)(C)CC=O | C=CC(C)(C)[CH-]C=O | 359.5 |
| acetyl | C=CC(C)(C)CC(C)=O | C=CC(C)(C)[CH-]C(C)=O | 361.5 |
| carboxy | C=CC(C)(C)CC(=O)O | C=CC(C)(C)[CH-]C(=O)O | 364.3 |
| methylsulfonyl | C=CC(C)(C)CS(C)(=O)=O | C=CC(C)(C)[CH-]S(C)(=O)=O | 364.4 |
| methoxycarbonyl | C=CC(C)(C)CC(=O)OC | C=CC(C)(C)[CH-]C(=O)OC | 369.2 |
| carbamoyl | C=CC(C)(C)CC(N)=O | C=CC(C)(C)[CH-]C(N)=O | 370.8 |
| cyano | C=CC(C)(C)CC#N | C=CC(C)(C)[CH-]C#N | 370.9 |

| substituent | molecule | product | deprotonation enthalpy (kcal/mol) |
| --- | --- | --- | --- |
| nitro | CC(C)(C[N+](=O)[O-])S(C)(=O)=O | CC(C)([CH-][N+](=O)[O-])S(C)(=O)=O | 338.6 |
| formyl | CC(C)(CC=O)S(C)(=O)=O | CC(C)([CH-]C=O)S(C)(=O)=O | 343.7 |
| acetyl | CC(=O)CC(C)(C)S(C)(=O)=O | CC(=O)[CH-]C(C)(C)S(C)(=O)=O | 346.5 |
| carboxy | CC(C)(CC(=O)O)S(C)(=O)=O | CC(C)([CH-]C(=O)O)S(C)(=O)=O | 348.1 |
| methylsulfonyl | CC(C)(CS(C)(=O)=O)S(C)(=O)=O | CC(C)([CH-]S(C)(=O)=O)S(C)(=O)=O | 348.9 |
| methoxycarbonyl | COC(=O)CC(C)(C)S(C)(=O)=O | COC(=O)[CH-]C(C)(C)S(C)(=O)=O | 351.1 |
| cyano | CC(C)(CC#N)S(C)(=O)=O | CC(C)([CH-]C#N)S(C)(=O)=O | 351.9 |
| carbamoyl | CC(C)(CC(N)=O)S(C)(=O)=O | CC(C)([CH-]C(N)=O)S(C)(=O)=O | 355.3 |

**Proton affinity**

| substituent | molecule | product | proton affinity (kcal/mol) |
| --- | --- | --- | --- |
| cyano | N#CCNC(=O)OCc1ccccc1 | N#CCNC(=O)[OH+]Cc1ccccc1 | 180.3 |
| trifluoromethyl | O=C(NCC(F)(F)F)OCc1ccccc1 | O=C(NCC(F)(F)F)[OH+]Cc1ccccc1 | 181.6 |
| bromo | O=C(NCBr)OCc1ccccc1 | O=C(NCBr)[OH+]Cc1ccccc1 | 182.3 |
| fluoro | O=C(NCF)OCc1ccccc1 | O=C(NCF)[OH+]Cc1ccccc1 | 183.8 |
| chloro | O=C(NCCl)OCc1ccccc1 | O=C(NCCl)[OH+]Cc1ccccc1 | 184.9 |
| acetoxy | CC(=O)OCNC(=O)OCc1ccccc1 | CC(=O)OCNC(=O)[OH+]Cc1ccccc1 | 185.4 |
| ethynyl | C#CCNC(=O)OCc1ccccc1 | C#CCNC(=O)[OH+]Cc1ccccc1 | 185.5 |
| nitro | O=C(NC[N+](=O)[O-])OCc1ccccc1 | O=C(NC[N+](=O)[O-])[OH+]Cc1ccccc1 | 186.8 |
| H | CNC(=O)OCc1ccccc1 | CNC(=O)[OH+]Cc1ccccc1 | 187.2 |
| vinyl | C=CCNC(=O)OCc1ccccc1 | C=CCNC(=O)[OH+]Cc1ccccc1 | 187.6 |
| mercapto | O=C(NCS)OCc1ccccc1 | O=C(NCS)[OH+]Cc1ccccc1 | 188.8 |
| ethyl | CCCNC(=O)OCc1ccccc1 | CCCNC(=O)[OH+]Cc1ccccc1 | 188.8 |
| methyl | CCNC(=O)OCc1ccccc1 | CCNC(=O)[OH+]Cc1ccccc1 | 189.2 |
| tert-butyl | CC(C)(C)CNC(=O)OCc1ccccc1 | CC(C)(C)CNC(=O)[OH+]Cc1ccccc1 | 189.3 |
| cyclopropyl | O=C(NCC1CC1)OCc1ccccc1 | O=C(NCC1CC1)[OH+]Cc1ccccc1 | 190.1 |
| hydroxy | O=C(NCO)OCc1ccccc1 | O=C(NCO)[OH+]Cc1ccccc1 | 190.7 |
| isopropyl | CC(C)CNC(=O)OCc1ccccc1 | CC(C)CNC(=O)[OH+]Cc1ccccc1 | 190.8 |
| methylthio | CSCNC(=O)OCc1ccccc1 | CSCNC(=O)[OH+]Cc1ccccc1 | 193.1 |
| formyl | O=CCNC(=O)OCc1ccccc1 | O=CCNC(=O)[OH+]Cc1ccccc1 | 194.1 |
| methoxy | COCNC(=O)OCc1ccccc1 | COCNC(=O)[OH+]Cc1ccccc1 | 195.4 |
| phenyl | O=C(NCc1ccccc1)OCc1ccccc1 | O=C(NCc1ccccc1)[OH+]Cc1ccccc1 | 195.6 |
| hydroxymethyl | O=C(NCCO)OCc1ccccc1 | O=C(NCCO)[OH+]Cc1ccccc1 | 203.2 |